Geometry (computed, isolated molecules, Å, at the energy minimum)

23
C6H11BO5
H -2.78 -1.52 -0.89
H 3.14 0.99 0.13
O -2.03 0.83 0.99
C 2.21 0.64 0.57
O 0.29 -0.51 -0.14
H -1.20 -1.83 -2.85
C -2.48 -0.27 0.78
C -1.94 -1.24 -0.24
O 1.20 0.95 -1.59
H 0.46 -1.27 -2.71
O 0.41 2.03 1.88
H 2.30 2.98 2.96
C -0.79 -0.71 -1.07
C -0.38 -1.67 -2.16
B 1.71 1.72 1.62
H -1.05 0.26 -1.50
O 2.68 2.37 2.33
H -0.10 -2.64 -1.73
H -0.27 1.56 1.39
H 2.40 -0.28 1.11
H -3.34 -0.63 1.36
H -1.65 -2.15 0.28
C 1.23 0.40 -0.52

Structure: C[C@@H](CC=O)OC(=O)CB(O)O

22
C10H9NO2
H 0.59 2.71 0.46
H -0.69 2.43 -1.66
C -0.43 1.58 -1.05
C 1.91 1.33 2.99
N 0.59 -1.61 1.33
O -1.53 0.31 -2.67
O 1.93 2.53 2.80
C 0.28 1.73 0.12
C 1.29 0.36 2.12
H -2.49 -0.74 -4.08
H 0.44 -2.60 1.25
H -2.65 -1.42 -2.45
C -1.97 -0.94 -3.15
C -0.55 -0.84 -0.77
C 0.17 -0.66 0.41
C -0.84 0.30 -1.49
H -1.13 -1.61 -3.35
H 2.40 0.91 3.89
C 1.27 -0.99 2.34
C 0.59 0.59 0.88
H 1.68 -1.56 3.16
H -0.86 -1.82 -1.09

Structure: COc1ccc2c(C=O)c[nH]c2c1